Heats of reaction (computed, gas phase, 298.15 K, ±0.6 kcal/mol)

reaction: reaction enthalpy (kcal/mol); ΔG (kcal/mol)
C#CCO[N+](=O)[O-] + ClCl ⇌ C#CC(Cl)O[N+](=O)[O-] + Cl: -25.1; -24.7
C#CCO[N+](=O)[O-] + [H][H] ⇌ C=CCO[N+](=O)[O-]: -43.7; -34.8
C#CCO[N+](=O)[O-] + C ⇌ C#CC + CO[N+](=O)[O-]: -0.7; -1.8
C#CCO[N+](=O)[O-] + C ⇌ C#C + CCO[N+](=O)[O-]: 1.3; 1.4
C=C(C)CO[N+](=O)[O-] + Br ⇌ CC(C)(Br)CO[N+](=O)[O-]: -18.8; -7.7
C=C(C)CO[N+](=O)[O-] + O ⇌ CC(C)(O)CO[N+](=O)[O-]: -14.2; -2.7
C=C(C)CO[N+](=O)[O-] + Br ⇌ CC(CBr)CO[N+](=O)[O-]: -16.2; -5.0
C=C(C)CO[N+](=O)[O-] + C=CC=C ⇌ CC1(CO[N+](=O)[O-])CC=CCC1: -40.2; -24.7
CC(=O)CCO[N+](=O)[O-] + O ⇌ CC(=O)CCO + O[N+](=O)[O-]: 3.5; 2.5
CC(=O)CCO[N+](=O)[O-] + O ⇌ CC(O)(O)CCO[N+](=O)[O-]: -6.6; 6.1
CC(=O)CCO[N+](=O)[O-] + ClCl ⇌ CC(=O)C(Cl)CO[N+](=O)[O-] + Cl: -25.8; -24.9
CC(=O)CCO[N+](=O)[O-] + CN ⇌ CN=C(C)CCO[N+](=O)[O-] + O: -1.2; 0.1
CC(=O)NCO[N+](=O)[O-] + ClCl ⇌ CC(=O)NC(Cl)O[N+](=O)[O-] + Cl: -25.4; -25.3
CC(=O)NCO[N+](=O)[O-] + C ⇌ CC + O=CNCO[N+](=O)[O-]: 9.5; 9.4
CC(=O)NCO[N+](=O)[O-] + O ⇌ CC(=O)O + NCO[N+](=O)[O-]: 1.5; 0.5
CC(=O)NCO[N+](=O)[O-] + ClCl ⇌ O=C(CCl)NCO[N+](=O)[O-] + Cl: -25.9; -24.7
CC(C)(C)CO[N+](=O)[O-] + C ⇌ CC(C)C + CCO[N+](=O)[O-]: 5.0; 3.3
CC(C)(C)CO[N+](=O)[O-] + O ⇌ CC(C)(C)CO + O[N+](=O)[O-]: 6.6; 5.3
CC(C)(C)CO[N+](=O)[O-] + ClCl ⇌ CC(C)(CCl)CO[N+](=O)[O-] + Cl: -28.3; -27.5
CC(C)(C)CO[N+](=O)[O-] + ClCl ⇌ CC(C)(C)C(Cl)O[N+](=O)[O-] + Cl: -29.4; -28.6
CCCO[N+](=O)[O-] + C ⇌ CCC + CO[N+](=O)[O-]: 5.6; 4.2
CCCO[N+](=O)[O-] + O ⇌ CCCO + O[N+](=O)[O-]: 6.7; 5.4
CCCO[N+](=O)[O-] + ClCl ⇌ O=[N+]([O-])OCCCCl + Cl: -28.2; -27.5
CCCO[N+](=O)[O-] + ClCl ⇌ CC(Cl)CO[N+](=O)[O-] + Cl: -29.6; -28.8
CCO[N+](=O)[O-] + C ⇌ CC + CO[N+](=O)[O-]: 5.7; 5.0
CCO[N+](=O)[O-] + ClCl ⇌ O=[N+]([O-])OCCCl + Cl: -25.7; -25.3
CCO[N+](=O)[O-] + O ⇌ CCO + O[N+](=O)[O-]: 6.7; 5.4
CCO[N+](=O)[O-] + ClCl ⇌ CC(Cl)O[N+](=O)[O-] + Cl: -29.5; -28.9
CN(C)CO[N+](=O)[O-] + ClCl ⇌ CN(CCl)CO[N+](=O)[O-] + Cl: -32.0; -31.2
CN(C)CO[N+](=O)[O-] + ClCl ⇌ CN(C)C(Cl)O[N+](=O)[O-] + Cl: -29.8; -28.9
CN(C)CO[N+](=O)[O-] + O ⇌ CN(C)CO + O[N+](=O)[O-]: 5.8; 4.9